Oxime formation with NO by substituent (calculated, gas phase, 298.15 K, from a machine-learned potential, ±2 kJ/mol):

| substituent | molecule | product | reaction enthalpy (kJ/mol) |
| --- | --- | --- | --- |
| vinyl | C=CCC(=O)CCO | C=CCC(CCO)=NO + O | -42.4 |
| silyl | O=C(C[SiH3])CCO | OCCC(C[SiH3])=NO + O | -43.1 |
| chloro | O=C(CCl)CCO | OCCC(CCl)=NO + O | -45.8 |
| peroxycarboxy | O=C(CCO)CC(=O)OO | O=C(CC(CCO)=NO)OO + O | -45.6 |
| acetamido | CC(=O)NCC(=O)CCO | CC(=O)NCC(CCO)=NO + O | -48.5 |
| methoxy | COCC(=O)CCO | COCC(CCO)=NO + O | -41.3 |
| methylsulfonyl | CS(=O)(=O)CC(=O)CCO | CS(=O)(=O)CC(CCO)=NO + O | -46.3 |
| hydroxy | O=C(CO)CCO | OCCC(CO)=NO + O | -35.2 |
| amino | NCC(=O)CCO | NCC(CCO)=NO + O | -45.1 |
| dimethylphosphoryl | CP(C)(=O)CC(=O)CCO | CP(C)(=O)CC(CCO)=NO + O | -43.2 |
| phenoxy | O=C(CCO)COc1ccccc1 | OCCC(COc1ccccc1)=NO + O | -39.5 |
| mercapto | O=C(CS)CCO | OCCC(CS)=NO + O | -41.0 |
| cyano | N#CCC(=O)CCO | N#CCC(CCO)=NO + O | -44.2 |
| nitro | O=C(CCO)C[N+](=O)[O-] | O=[N+]([O-])CC(CCO)=NO + O | -47.5 |
| H | CC(=O)CCO | CC(CCO)=NO + O | -43.0 |
| dimethylamino | CN(C)CC(=O)CCO | CN(C)CC(CCO)=NO + O | -51.9 |
| methylthio | CSCC(=O)CCO | CSCC(CCO)=NO + O | -39.0 |
| methoxycarbonyl | COC(=O)CC(=O)CCO | COC(=O)CC(CCO)=NO + O | -51.8 |
| dihydroxyboryl | O=C(CCO)CB(O)O | OCCC(CB(O)O)=NO + O | -45.9 |
| aminomethyl | NCCC(=O)CCO | NCCC(CCO)=NO + O | -33.7 |